# Geometry of CO[C@H]1C[C@](S)(C#N)[C@H]2OCC[C@H]3NCS[C@@H]3[C@@H]2C[C@H]1Cl, C14H21ClN2O2S2 (calculated, isolated molecules, Å, at the energy minimum)

42
C14H21ClN2O2S2
H 2.851 -3.415 2.641
H 1.593 -1.711 -0.843
C 2.035 -2.803 2.265
C 0.560 -0.090 0.093
H 0.326 0.340 -3.436
C -1.276 2.392 -0.798
C -0.954 1.118 -1.610
N -3.100 0.695 -3.065
H -0.855 3.673 0.818
H 1.484 -2.368 3.106
N 1.201 -3.555 1.348
O -0.697 -1.216 -1.708
H -1.247 3.233 -1.492
C 1.266 4.121 -0.392
C -0.445 2.728 0.442
C 0.316 0.498 1.486
C -0.355 -3.318 -0.514
S 0.454 1.469 -2.730
Cl -0.440 2.472 3.147
H 0.418 -3.690 -1.188
H -0.427 -2.191 1.320
H -0.075 -0.262 2.167
H 0.651 -4.246 1.845
S 2.719 -1.481 1.236
H -1.671 -2.917 -2.170
C -1.314 -2.420 -1.270
H 1.258 0.571 -0.420
C -0.633 1.688 1.540
H -1.673 1.368 1.526
C -2.135 0.867 -2.449
H 1.275 0.814 1.887
C -0.716 -0.159 -0.767
H -1.598 -0.286 -0.123
C 0.334 -2.615 0.645
O 0.932 2.881 0.199
H -2.314 2.314 -0.465
H 0.857 4.216 -1.401
H -2.187 -2.173 -0.656
H 2.349 4.159 -0.449
H 0.904 4.950 0.222
C 1.239 -1.469 0.156
H -0.911 -4.183 -0.145

Rotational constants (GHz): 0.292, 0.226, 0.164